Enthalpies of homolysis, calculated (gas phase, 298.15 K, ±1.9 kJ/mol):

N=CC1CO1

| bond | radicals formed | enthalpy of homolysis (kJ/mol) |
| --- | --- | --- |
| C-H | N=CC1[CH]O1 + hydrogen atom, [H] | 439 |
| C-H | N=[C]C1CO1 + hydrogen atom, [H] | 409 |
| C-H | N=C[C]1CO1 + hydrogen atom, [H] | 404 |
| C-C | [CH]=N + [CH]1CO1 | 398 |
| N-H | [N]=CC1CO1 + hydrogen atom, [H] | 382 |

CCc1c[nH]c(O)c1

| bond | radicals formed | enthalpy of homolysis (kJ/mol) |
| --- | --- | --- |
| C-H | CCc1[c]c(O)[nH]c1 + hydrogen atom, [H] | 501 |
| C-H | CCc1[c][nH]c(O)c1 + hydrogen atom, [H] | 500 |
| C-O | CCc1c[c][nH]c1 + hydroxyl radical, [OH] | 483 |
| C-C | ethyl radical, [CH2]C + Oc1c[c]c[nH]1 | 452 |
| C-H | [CH2]Cc1c[nH]c(O)c1 + hydrogen atom, [H] | 424 |
| C-H | C[CH]c1c[nH]c(O)c1 + hydrogen atom, [H] | 366 |
| N-H | CCC1=C[N]C(O)=C1 + hydrogen atom, [H] | 331 |
| C-C | methyl radical, [CH3] + [CH2]c1c[nH]c(O)c1 | 322 |
| O-H | CCc1c[nH]c([O])c1 + hydrogen atom, [H] | 282 |

N#CC1CCN([N+](=O)[O-])CC1

| bond | radicals formed | enthalpy of homolysis (kJ/mol) |
| --- | --- | --- |
| C-C | [C]#N + O=[N+]([O-])N1CC[CH]CC1 | 498 |
| C-H | N#CC1[CH]CN([N+](=O)[O-])CC1 + hydrogen atom, [H] | 427 |
| C-H | N#CC1C[CH]N([N+](=O)[O-])CC1 + hydrogen atom, [H] | 396 |
| C-H | N#C[C]1CCN([N+](=O)[O-])CC1 + hydrogen atom, [H] | 381 |
| N-N | N#CC1CC[N]CC1 + O=[N+][O-] | 202 |

COP(C)(=O)OC[SiH3]

| bond | radicals formed | enthalpy of homolysis (kJ/mol) |
| --- | --- | --- |
| O-P | methoxy radical, C[O] + C[P](=O)OC[SiH3] | 459 |
| C-H | [CH2]P(=O)(OC)OC[SiH3] + hydrogen atom, [H] | 433 |
| O-P | CO[P](C)=O + [O]C[SiH3] | 429 |
| C-H | [CH2]OP(C)(=O)OC[SiH3] + hydrogen atom, [H] | 413 |
| C-P | CO[P](=O)OC[SiH3] + methyl radical, [CH3] | 391 |
| Si-H | COP(C)(=O)OC[SiH2] + hydrogen atom, [H] | 388 |
| C-H | COP(C)(=O)O[CH][SiH3] + hydrogen atom, [H] | 387 |
| C-O | methyl radical, [CH3] + CP([O])(=O)OC[SiH3] | 375 |
| C-O | COP(C)([O])=O + [CH2][SiH3] | 353 |
| C-Si | [CH2]OP(C)(=O)OC + [SiH3] | 338 |